# Reaction enthalpies from bond strengths, computed (isolated molecules, 298.15 K, bond dissociation enthalpies in kcal/mol, ±0.6 kcal/mol)

COC(CB(O)O)OC + ClCl (chlorine) -> Cl (hydrogen chloride) + COC(Cl)(CB(O)O)OC
Broken: H-C in COC(CB(O)O)OC 95.8, Cl-Cl in ClCl (chlorine) 57.8
Formed: H-Cl in Cl (hydrogen chloride) 103.0, C-Cl in COC(Cl)(CB(O)O)OC 85.3
ΔH = 153.6 - 188.3 = -34.7 kcal/mol

NC(=O)c1c[nH]c(-c2ccccc2)n1 + C (methane) -> Cc1c[nH]c(-c2ccccc2)n1 + NC=O (formamide)
Broken: C-C in NC(=O)c1c[nH]c(-c2ccccc2)n1 110.6, C-H in C (methane) 104.7
Formed: C-C in Cc1c[nH]c(-c2ccccc2)n1 109.6, C-H in NC=O (formamide) 93.8
ΔH = 215.3 - 203.4 = 11.9 kcal/mol